## Heats of reaction (computed, gas phase, 298.15 K, ±0.4 to 0.8 kcal/mol)

reaction	ΔH (kcal/mol)
O=[N+]([O-])C(Cl)CO + 3 [H][H] = NC(Cl)CO + 2 O	-115.4
O=[N+]([O-])C(Cl)CO + ClCl = O=[N+]([O-])C(Cl)(Cl)CO + Cl	-22.3
O=[N+]([O-])C(Cl)CO + O = O=[N+]([O-])C(O)CO + Cl	-3.6
O=[N+]([O-])C(Cl)CO = O=CC(Cl)[N+](=O)[O-] + [H][H]	25.8
O=[N+]([O-])C(Cl)CO + ClCl = O=[N+]([O-])C(Cl)C(O)Cl + Cl	-29.8
O=[N+]([O-])C(Cl)CO = C=C(Cl)[N+](=O)[O-] + O	12.3
O=[N+]([O-])C(Cl)CO = O=[N+]([O-])C=CO + Cl	1.4
O=[N+]([O-])C(Cl)CO + C = CC(Cl)[N+](=O)[O-] + CO	5.3
OCC(Cl)B(O)O + C = CC(Cl)B(O)O + CO	7.3
OCC(Cl)B(O)O + C = CCO + OB(O)CCl	5.6
OCC(Cl)B(O)O = O=CC(Cl)B(O)O + [H][H]	20.0
OCC(Cl)B(O)O + ClCl = OB(O)C(Cl)C(O)Cl + Cl	-30.9
OCC(Cl)B(O)O + O = OCC(O)B(O)O + Cl	5.9
OCC(Cl)B(O)O = OC=CB(O)O + Cl	4.7
OCC(Cl)B(O)O + ClCl = OCC(Cl)(Cl)B(O)O + Cl	-26.2
OCC(Cl)B(O)O = C=C(Cl)B(O)O + O	7.5
OCC(Cl)C(F)(F)F = OC=CC(F)(F)F + Cl	8.2
OCC(Cl)C(F)(F)F = C=C(Cl)C(F)(F)F + O	11.1
OCC(Cl)C(F)(F)F + ClCl = OC(Cl)C(Cl)C(F)(F)F + Cl	-29.7
OCC(Cl)C(F)(F)F + O = OCC(O)C(F)(F)F + Cl	1.4
OCC(Cl)C(F)(F)F = O=CC(Cl)C(F)(F)F + [H][H]	23.3
OCC(Cl)C(F)(F)F + C = CC(F)(F)F + OCCCl	-2.7
OCC(Cl)C(F)(F)F + C = CCO + FC(F)(F)CCl	5.0
OCC(Cl)C(F)(F)F + ClCl = OCC(Cl)(Cl)C(F)(F)F + Cl	-22.9
OCC(Cl)C(F)F = OCC=C(F)F + Cl	19.6
OCC(Cl)C(F)F + C = CCO + FC(F)CCl	5.9
OCC(Cl)C(F)F = O=CC(Cl)C(F)F + [H][H]	23.5
OCC(Cl)C(F)F = C=C(Cl)C(F)F + O	11.6
OCC(Cl)C(F)F + ClCl = OC(Cl)C(Cl)C(F)F + Cl	-30.8
OCC(Cl)C(F)F = OC=CC(F)F + Cl	10.3
OCC(Cl)C(F)F + O = OCC(O)C(F)F + Cl	2.1
OCC(Cl)C(F)F + C = CC(F)F + OCCCl	0.6
OCC(Cl)C1CO1 = OCC=C1CO1 + Cl	23.2
OCC(Cl)C1CO1 + C = CCO + ClCC1CO1	6.6
OCC(Cl)C1CO1 + C = CC(Cl)C1CO1 + CO	5.7
OCC(Cl)C1CO1 = C=C(Cl)C1CO1 + O	9.5
OCC(Cl)C1CO1 = OC=CC1CO1 + Cl	8.6
OCC(Cl)C1CO1 + ClCl = OCC(Cl)C1OC1Cl + Cl	-29.5
OCC(Cl)C1CO1 = O=CC(Cl)C1CO1 + [H][H]	22.0
OCC(Cl)C1CO1 + O = OCC(O)C(Cl)CO	-24.8
OCC(Cl)Cl = OC=CCl + Cl	8.5
OCC(Cl)Cl + C = CCO + ClCCl	7.4
OCC(Cl)Cl + ClCl = OCC(Cl)(Cl)Cl + Cl	-23.3
OCC(Cl)Cl + O = OCC(O)Cl + Cl	-2.3
OCC(Cl)Cl = C=C(Cl)Cl + O	11.3
OCC(Cl)Cl + C = CC(Cl)Cl + CO	5.9
OCC(Cl)Cl + ClCl = OC(Cl)C(Cl)Cl + Cl	-30.1
OCC(Cl)Cl = O=CC(Cl)Cl + [H][H]	22.9
OCC(Cl)Oc1ccccc1 + C = CCO + ClCOc1ccccc1	8.3
OCC(Cl)Oc1ccccc1 + ClCl = OC(Cl)C(Cl)Oc1ccccc1 + Cl	-30.2
OCC(Cl)Oc1ccccc1 = OC=COc1ccccc1 + Cl	13.7
OCC(Cl)Oc1ccccc1 = C=C(Cl)Oc1ccccc1 + O	11.8
OCC(Cl)Oc1ccccc1 + O[N+](=O)[O-] = O=[N+]([O-])c1ccccc1OC(Cl)CO + O	-26.4
OCC(Cl)Oc1ccccc1 = O=CC(Cl)Oc1ccccc1 + [H][H]	23.4
OCC(Cl)Oc1ccccc1 + ClCl = OCC(Cl)(Cl)Oc1ccccc1 + Cl	-25.5
OCC(Cl)Oc1ccccc1 + O[N+](=O)[O-] = O=[N+]([O-])c1cccc(OC(Cl)CO)c1 + O	-28.6
OCC(Cl)c1ccncc1 + ClCl = OC(Cl)C(Cl)c1ccncc1 + Cl	-31.1
OCC(Cl)c1ccncc1 + O[N+](=O)[O-] = O=[N+]([O-])c1cc(C(Cl)CO)ccn1 + O	-27.9
OCC(Cl)c1ccncc1 + O[N+](=O)[O-] = O=[N+]([O-])c1cnccc1C(Cl)CO + O	-24.9
OCC(Cl)c1ccncc1 + C = Cc1ccncc1 + OCCCl	3.3
OCC(Cl)c1ccncc1 + ClCl = OCC(Cl)(Cl)c1ccncc1 + Cl	-25.4
OCC(Cl)c1ccncc1 + C = CCO + ClCc1ccncc1	6.7
OCC(Cl)c1ccncc1 = O=CC(Cl)c1ccncc1 + [H][H]	21.8
OCC(Cl)c1ccncc1 + ClCl = OCC(Cl)c1ccnc(Cl)c1 + Cl	-30.4